Computed vibrations of C=C[C@H]1CCC[C@H]1C(F)F, C8H12F2 (isolated molecules, harmonic)

Harmonic vibrations (cm^-1): 57, 80, 107, 161, 204, 255, 285, 329, 389, 451, 520, 563, 635, 682, 717, 802, 871, 904, 915, 938, 941, 995, 1007, 1038, 1048, 1050, 1098, 1110, 1172, 1175, 1194, 1219, 1251, 1297, 1306, 1314, 1327, 1342, 1349, 1362, 1378, 1414, 1425, 1468, 1495, 1498, 1516, 1691, 3032, 3042, 3048, 3072, 3073, 3105, 3107, 3110, 3127, 3142, 3152, 3237
Zero-point energy: 118.1 kcal/mol
Entropy at 298.15 K (vibrations below 60 cm^-1 counted as 60): 406.6 J/(mol K)
Rotational constants (GHz): 1.573, 1.191, 0.827